Calculated enthalpies of isomers (isolated molecules, 298.15 K)

**C12H19N3O2 (±0.3 kcal/mol)**

{"isomer": "N[C@H]1CCCCC[C@H]1NC(=O)n1ccc(O)c1", "enthalpy_above_the_lowest_of_these_kcal_per_mol": 0.0}
{"isomer": "N[C@H]1CCCCC[C@@H]1NC(=O)n1ccc(O)c1", "enthalpy_above_the_lowest_of_these_kcal_per_mol": 0.8}

**C14H17N5O3S (±1 kcal/mol)**

{"isomer": "CC(=O)NCNc1nsc(C(=O)Oc2cnccc2C(C)C)n1", "enthalpy_above_the_lowest_of_these_kcal_per_mol": 0.0}
{"isomer": "CN[C@H]1C[C@@H](NC(=O)c2cc3[nH]cnc3cn2)CS[C@H](C=O)O1", "enthalpy_above_the_lowest_of_these_kcal_per_mol": 17.7}
{"isomer": "Cc1cc(S(N)(=O)=O)c(N(C)c2cncc(CN)c2)c(C=O)n1", "enthalpy_above_the_lowest_of_these_kcal_per_mol": 39.1}
{"isomer": "CN[C@H]1N[C@H](OC(=O)c2ncccn2)[C@]2(C#N)O[C@H](SC)C[C@H]12", "enthalpy_above_the_lowest_of_these_kcal_per_mol": 40.8}
{"isomer": "N[C@H](C(=O)c1cnc[nH]1)c1nc[nH]c1O[C@@]1(S)C[C@H]2CCO[C@H]21", "enthalpy_above_the_lowest_of_these_kcal_per_mol": 42.2}
{"isomer": "CCO/C(=N/[C@H]1CCc2oc(NC(C)=O)cc2C1)c1nnns1", "enthalpy_above_the_lowest_of_these_kcal_per_mol": 54.5}
{"isomer": "CSc1ccc(/C=C\\NC(C)=O)c(Nc2nnno2)c1CCO", "enthalpy_above_the_lowest_of_these_kcal_per_mol": 58.5}
{"isomer": "O=S(=O)(c1cncc([C@H](O)C2CCCCC2)n1)c1nccnn1", "enthalpy_above_the_lowest_of_these_kcal_per_mol": 72.5}

**C14H11ClO (±0.7 kcal/mol)**

{"isomer": "CC(=O)c1ccc(-c2ccc(Cl)cc2)cc1", "enthalpy_above_the_lowest_of_these_kcal_per_mol": 0.0}
{"isomer": "O=C(Cc1ccccc1)c1ccc(Cl)cc1", "enthalpy_above_the_lowest_of_these_kcal_per_mol": 5.0}
{"isomer": "O=C(CCl)c1cccc(-c2ccccc2)c1", "enthalpy_above_the_lowest_of_these_kcal_per_mol": 5.1}
{"isomer": "CC(=O)c1c(Cl)cccc1-c1ccccc1", "enthalpy_above_the_lowest_of_these_kcal_per_mol": 5.2}
{"isomer": "O=C(Cc1ccccc1)c1cccc(Cl)c1", "enthalpy_above_the_lowest_of_these_kcal_per_mol": 5.3}
{"isomer": "O=Cc1cc(Cc2ccccc2)ccc1Cl", "enthalpy_above_the_lowest_of_these_kcal_per_mol": 9.6}
{"isomer": "Clc1ccc(-c2cccc([C@H]3CO3)c2)cc1", "enthalpy_above_the_lowest_of_these_kcal_per_mol": 30.1}
{"isomer": "C=C(/C=C/c1ccco1)c1ccc(Cl)cc1", "enthalpy_above_the_lowest_of_these_kcal_per_mol": 39.1}

**C22H33NS (±0.3 kcal/mol)**

{"isomer": "C=Cc1ccccc1N(C)CS[C@H]1CC[C@@H]2CCCCC[C@@H]2CC1", "enthalpy_above_the_lowest_of_these_kcal_per_mol": 0.0}
{"isomer": "C=Cc1ccccc1N(C)CSC1CC[C@H]2CCCCC[C@@H]2CC1", "enthalpy_above_the_lowest_of_these_kcal_per_mol": 4.5}
{"isomer": "C=Cc1ccccc1N(C)CS[C@@H]1CC[C@@H]2CCCCC[C@@H]2CC1", "enthalpy_above_the_lowest_of_these_kcal_per_mol": 5.5}

**C10H14ClN3O5 (±0.3 kcal/mol)**

{"isomer": "CO[C@H](O)[C@@](Cc1noc(Cl)n1)(NC(C)=O)C(C)=O", "enthalpy_above_the_lowest_of_these_kcal_per_mol": 0.0}
{"isomer": "CO[C@H](O)[C@](Cc1noc(Cl)n1)(NC(C)=O)C(C)=O", "enthalpy_above_the_lowest_of_these_kcal_per_mol": 0.7}

**C17H19NS2 (±0.3 kcal/mol)**

{"isomer": "C(#C[C@H]1CSCC[C@]23SCN[C@H]2C[C@@H]13)c1ccccc1", "enthalpy_above_the_lowest_of_these_kcal_per_mol": 0.0}
{"isomer": "C(#C[C@H]1CSCC[C@]23SCN[C@H]2C[C@H]13)c1ccccc1", "enthalpy_above_the_lowest_of_these_kcal_per_mol": 3.7}
{"isomer": "C(#C[C@H]1CSCC[C@@]23SCN[C@H]2C[C@@H]13)c1ccccc1", "enthalpy_above_the_lowest_of_these_kcal_per_mol": 32.9}
{"isomer": "C(#C[C@H]1CSCC[C@@]23SCN[C@H]2C[C@H]13)c1ccccc1", "enthalpy_above_the_lowest_of_these_kcal_per_mol": 37.8}

**C4H4O5 (±0.4 kcal/mol)**

{"isomer": "O=C(O)CC(=O)C(=O)O", "enthalpy_above_the_lowest_of_these_kcal_per_mol": 0.0}
{"isomer": "O=COC(=O)CC(=O)O", "enthalpy_above_the_lowest_of_these_kcal_per_mol": 0.8}
{"isomer": "O=CC(C(=O)O)C(=O)O", "enthalpy_above_the_lowest_of_these_kcal_per_mol": 2.4}
{"isomer": "COC(=O)C(=O)C(=O)O", "enthalpy_above_the_lowest_of_these_kcal_per_mol": 21.1}
{"isomer": "O=C(O)[C@H]1O[C@@H]1C(=O)O", "enthalpy_above_the_lowest_of_these_kcal_per_mol": 25.1}
{"isomer": "O=C(O)C(=O)C(=O)CO", "enthalpy_above_the_lowest_of_these_kcal_per_mol": 29.9}

**C11H14O (±0.2 kcal/mol)**

{"isomer": "C#C[C@H](C=C)OC/C=C/C1CC1", "enthalpy_above_the_lowest_of_these_kcal_per_mol": 0.0}
{"isomer": "C#C[C@H](C=C)OC/C=C\\C1CC1", "enthalpy_above_the_lowest_of_these_kcal_per_mol": 0.9}